Effects of one substituent (calculated, isolated molecules, 298.15 K, from a machine-learned potential, ±2 kJ/mol)

Addition of water to the C≡N bond with O:

substituent	molecule	product	reaction enthalpy (kJ/mol)
chloro	CC(N)(C#N)CCl	CC(N)(CCl)C(N)=O	-94
hydroxy	CC(N)(C#N)CO	CC(N)(CO)C(N)=O	-93
phenoxy	CC(N)(C#N)COc1ccccc1	CC(N)(COc1ccccc1)C(N)=O	-91
4-pyridyl	CC(N)(C#N)Cc1ccncc1	CC(N)(Cc1ccncc1)C(N)=O	-89
hydroxymethyl	CC(N)(C#N)CCO	CC(N)(CCO)C(N)=O	-87
vinyl	C=CCC(C)(N)C#N	C=CCC(C)(N)C(N)=O	-86
isopropyl	CC(C)CC(C)(N)C#N	CC(C)CC(C)(N)C(N)=O	-86
H	CC(C)(N)C#N	CC(C)(N)C(N)=O	-82
aminomethyl	CC(N)(C#N)CCN	CC(N)(CCN)C(N)=O	-78
amino	CC(N)(C#N)CN	CC(N)(CN)C(N)=O	-77

Bond dissociation enthalpy:

substituent	molecule	product	bond dissociation enthalpy (kJ/mol)
methoxy	COC(NC(=O)c1ccccc1)C(F)(F)F	COC(NC(=O)c1[c]cccc1)C(F)(F)F + [H]	463
dimethylamino	CN(C)C(NC(=O)c1ccccc1)C(F)(F)F	CN(C)C(NC(=O)c1[c]cccc1)C(F)(F)F + [H]	463
chloro	O=C(NC(Cl)C(F)(F)F)c1ccccc1	O=C(NC(Cl)C(F)(F)F)c1[c]cccc1 + [H]	463
bromo	O=C(NC(Br)C(F)(F)F)c1ccccc1	O=C(NC(Br)C(F)(F)F)c1[c]cccc1 + [H]	463
tert-butyl	CC(C)(C)C(NC(=O)c1ccccc1)C(F)(F)F	CC(C)(C)C(NC(=O)c1[c]cccc1)C(F)(F)F + [H]	463
fluoro	O=C(NC(F)C(F)(F)F)c1ccccc1	O=C(NC(F)C(F)(F)F)c1[c]cccc1 + [H]	463
isopropyl	CC(C)C(NC(=O)c1ccccc1)C(F)(F)F	CC(C)C(NC(=O)c1[c]cccc1)C(F)(F)F + [H]	464
methyl	CC(NC(=O)c1ccccc1)C(F)(F)F	CC(NC(=O)c1[c]cccc1)C(F)(F)F + [H]	464
vinyl	C=CC(NC(=O)c1ccccc1)C(F)(F)F	C=CC(NC(=O)c1[c]cccc1)C(F)(F)F + [H]	464
trifluoromethyl	O=C(NC(C(F)(F)F)C(F)(F)F)c1ccccc1	O=C(NC(C(F)(F)F)C(F)(F)F)c1[c]cccc1 + [H]	464
cyclopropyl	O=C(NC(C1CC1)C(F)(F)F)c1ccccc1	O=C(NC(C1CC1)C(F)(F)F)c1[c]cccc1 + [H]	464
methylthio	CSC(NC(=O)c1ccccc1)C(F)(F)F	CSC(NC(=O)c1[c]cccc1)C(F)(F)F + [H]	464
hydroxymethyl	O=C(NC(CO)C(F)(F)F)c1ccccc1	O=C(NC(CO)C(F)(F)F)c1[c]cccc1 + [H]	465
aminomethyl	NCC(NC(=O)c1ccccc1)C(F)(F)F	NCC(NC(=O)c1[c]cccc1)C(F)(F)F + [H]	466
carboxy	O=C(NC(C(=O)O)C(F)(F)F)c1ccccc1	O=C(NC(C(=O)O)C(F)(F)F)c1[c]cccc1 + [H]	466
nitro	O=C(NC([N+](=O)[O-])C(F)(F)F)c1ccccc1	O=C(NC([N+](=O)[O-])C(F)(F)F)c1[c]cccc1 + [H]	466
formyl	O=CC(NC(=O)c1ccccc1)C(F)(F)F	O=CC(NC(=O)c1[c]cccc1)C(F)(F)F + [H]	466
acetyl	CC(=O)C(NC(=O)c1ccccc1)C(F)(F)F	CC(=O)C(NC(=O)c1[c]cccc1)C(F)(F)F + [H]	466
carbamoyl	NC(=O)C(NC(=O)c1ccccc1)C(F)(F)F	NC(=O)C(NC(=O)c1[c]cccc1)C(F)(F)F + [H]	467
acetamido	CC(=O)NC(NC(=O)c1ccccc1)C(F)(F)F	CC(=O)NC(NC(=O)c1[c]cccc1)C(F)(F)F + [H]	467

substituent	molecule	product	bond dissociation enthalpy (kJ/mol)
bromo	CCC(C)CBr	CC[C](C)CBr + [H]	388
methylsulfonyl	CCC(C)CS(C)(=O)=O	CC[C](C)CS(C)(=O)=O + [H]	395
chloro	CCC(C)CCl	CC[C](C)CCl + [H]	398
mercapto	CCC(C)CS	CC[C](C)CS + [H]	398
hydroxymethyl	CCC(C)CCO	CC[C](C)CCO + [H]	402
trifluoromethyl	CCC(C)CC(F)(F)F	CC[C](C)CC(F)(F)F + [H]	402
aminomethyl	CCC(C)CCN	CC[C](C)CCN + [H]	403
benzyl	CCC(C)CCc1ccccc1	CC[C](C)CCc1ccccc1 + [H]	403
dimethylamino	CCC(C)CN(C)C	CC[C](C)CN(C)C + [H]	404
H	CCC(C)C	CC[C](C)C + [H]	405
acetyl	CCC(C)CC(C)=O	CC[C](C)CC(C)=O + [H]	406
acetoxy	CCC(C)COC(C)=O	CC[C](C)COC(C)=O + [H]	406
cyclopropyl	CCC(C)CC1CC1	CC[C](C)CC1CC1 + [H]	406
amino	CCC(C)CN	CC[C](C)CN + [H]	406
carbamoyl	CCC(C)CC(N)=O	CC[C](C)CC(N)=O + [H]	406
phenyl	CCC(C)Cc1ccccc1	CC[C](C)Cc1ccccc1 + [H]	407
fluoro	CCC(C)CF	CC[C](C)CF + [H]	407
vinyl	C=CCC(C)CC	C=CC[C](C)CC + [H]	407
carboxy	CCC(C)CC(=O)O	CC[C](C)CC(=O)O + [H]	408
cyano	CCC(C)CC#N	CC[C](C)CC#N + [H]	412